Enthalpies of isomers (computed, gas phase, 298.15 K, machine-learned potential, ±1.4 kJ/mol)

**C13H23BN6O3**

| isomer | relative enthalpy (kJ/mol) |
| --- | --- |
| COB(O)[C@@H]1N[C@@](C(=O)Nc2ccncc2)(N(C)C)[C@]1(C)NN | 18 |
| COB(O)[C@@H]1N[C@@](C(=O)Nc2ccncc2)(N(C)C)[C@@]1(C)NN | 17 |
| COB(O)[C@@H]1N[C@](C(=O)Nc2ccncc2)(N(C)C)[C@]1(C)NN | 7 |
| COB(O)[C@@H]1N[C@](C(=O)Nc2ccncc2)(N(C)C)[C@@]1(C)NN | 0 |

**C10H12ClNO3S**

| isomer | relative enthalpy (kJ/mol) |
| --- | --- |
| C[S@@](=O)CC[C@@H](Cl)c1ccc([N+](=O)[O-])cc1 | 4 |
| C[S@@](=O)CC[C@H](Cl)c1ccc([N+](=O)[O-])cc1 | 0 |

**C8H8FOP**

| isomer | relative enthalpy (kJ/mol) |
| --- | --- |
| O=C[P@@H]Cc1ccc(F)cc1 | 9 |
| O=CC[P@@H]c1ccc(F)cc1 | 0 |